Deprotonation enthalpies (calculated, gas phase, 298.15 K, from a machine-learned potential, ±2 kJ/mol):

CC(C)(C)COCCO

ion formed,atom,deprotonation enthalpy (kJ/mol)
CC(C)(C)COCC[O-],O,1558

CC(C)(C)COCS

ion formed,atom,deprotonation enthalpy (kJ/mol)
CC(C)(C)COC[S-],S,1459

CC(C)COCC#N

ion formed,atom,deprotonation enthalpy (kJ/mol)
CC(C)CO[CH-]C#N,C,1557

CC(C)COCC(=O)O

ion formed,atom,deprotonation enthalpy (kJ/mol)
CC(C)COCC(=O)[O-],O,1422
CC(C)CO[CH-]C(=O)O,C,1538

CC(C)COCC(N)=O

ion formed,atom,deprotonation enthalpy (kJ/mol)
CC(C)COCC([NH-])=O,N,1505
CC(C)CO[CH-]C(N)=O,C,1573

CC(C)COCCN

ion formed,atom,deprotonation enthalpy (kJ/mol)
CC(C)COCC[NH-],N,1656